## Computed deprotonation enthalpies (isolated molecules, 298.15 K, ±2 kJ/mol)

### CC(=O)OC(C[N+](=O)[O-])N(C)C

ion formed: atom, deprotonation enthalpy (kJ/mol)
CC(=O)OC([CH-][N+](=O)[O-])N(C)C: C, 1452.6
[CH2-]C(=O)OC(C[N+](=O)[O-])N(C)C: C, 1502.1

### O=C(O)COCc1ccccc1

O=C([O-])COCc1ccccc1: O, 1410.0
O=C(O)[CH-]OCc1ccccc1: C, 1524.8

### NC(=O)N1CCC(C=O)C1

NC(=O)N1CC[C-](C=O)C1: C, 1480.2
[NH-]C(=O)N1CCC(C=O)C1: N, 1493.6

### CC(=O)OC(C#N)C[SiH3]

[CH2-]C(=O)OC(C#N)C[SiH3]: C, 1490.4
CC(=O)O[C-](C#N)C[SiH3]: C, 1513.9

### CC(C)(C)c1cccnc1S

CC(C)(C)c1cccnc1[S-]: S, 1420.7